# Deprotonation enthalpies (computed, gas phase, 298.15 K, ±0.5 kcal/mol)

## OB(O)n1nnc(O)n1

{"ion_formed": "[O-]c1nnn(B(O)O)n1", "atom": "O", "deprotonation_enthalpy_kcal_per_mol": 334.0}
{"ion_formed": "[O-]B(O)n1nnc(O)n1", "atom": "O", "deprotonation_enthalpy_kcal_per_mol": 339.5}

## OC(CS)c1cnsn1

{"ion_formed": "OC(C[S-])c1cnsn1", "atom": "S", "deprotonation_enthalpy_kcal_per_mol": 335.9}

## OC(F)(F)c1nnon1

{"ion_formed": "[O-]C(F)(F)c1nnon1", "atom": "O", "deprotonation_enthalpy_kcal_per_mol": 321.9}